Computed geometry and vibrations (isolated molecules, Å, at the energy minimum)

**CC(=O)[C@]1(CCCC2CCCCC2)C[C@](Br)(C=O)CC[C@H]1N, C18H30BrNO2**

Frequencies (harmonic, cm-1): 13, 19, 42, 56, 75, 89, 115, 121, 131, 141, 148, 161, 176, 184, 208, 222, 229, 253, 268, 276, 308, 325, 334, 353, 366, 374, 382, 398, 406, 440, 442, 452, 488, 490, 555, 577, 592, 618, 632, 690, 744, 763, 797, 798, 807, 822, 834, 858, 864, 880, 894, 905, 932, 943, 962, 974, 976, 990, 1007, 1013, 1024, 1052, 1056, 1063, 1070, 1076, 1089, 1103, 1112, 1122, 1130, 1134, 1139, 1168, 1196, 1206, 1209, 1224, 1244, 1256, 1270, 1282, 1293, 1298, 1303, 1315, 1327, 1333, 1342, 1356, 1358, 1368, 1371, 1374, 1377, 1385, 1388, 1388, 1392, 1397, 1407, 1412, 1416, 1431, 1473, 1477, 1481, 1484, 1489, 1490, 1491, 1493, 1496, 1496, 1497, 1502, 1510, 1664, 1750, 1772, 2984, 2999, 3000, 3001, 3010, 3015, 3015, 3019, 3022, 3037, 3046, 3047, 3047, 3062, 3063, 3065, 3067, 3072, 3073, 3074, 3076, 3080, 3092, 3106, 3108, 3121, 3123, 3162, 3517, 3606
Zero-point energy: 1210.9 kJ/mol
Entropy at 298.15 K (vibrations below 60 cm^-1 counted as 60): 665.4 J/(mol K)
Rotational constants (GHz): 0.394, 0.101, 0.096

52
CC(=O)[C@]1(CCCC2CCCCC2)C[C@](Br)(C=O)CC[C@H]1N
C -2.669 -0.159 -0.557
C -1.627 0.909 -0.326
O -1.581 1.497 0.736
C -0.632 1.218 -1.441
C 0.347 0.027 -1.571
C 1.104 -0.415 -0.313
C 0.345 -1.373 0.601
C 1.180 -1.901 1.766
C 0.283 -2.566 2.809
C 1.080 -3.109 3.989
C 2.156 -4.083 3.522
C 3.066 -3.427 2.490
C 2.263 -2.880 1.313
C 0.165 2.492 -1.112
C -0.647 3.784 -1.194
Br 0.647 5.279 -1.109
C -1.475 4.063 0.056
O -2.634 4.388 0.014
C -1.459 3.909 -2.468
C -2.288 2.645 -2.693
C -1.403 1.406 -2.782
N -0.575 1.498 -3.980
H -3.049 -0.491 0.404
H -3.493 0.269 -1.130
H -2.275 -1.003 -1.120
H -0.191 -0.832 -1.985
H 1.078 0.321 -2.326
H 1.418 0.457 0.265
H 2.023 -0.902 -0.643
H -0.534 -0.877 1.016
H -0.020 -2.224 0.014
H 1.673 -1.046 2.247
H -0.466 -1.850 3.155
H -0.261 -3.388 2.330
H 1.557 -2.275 4.513
H 0.413 -3.592 4.705
H 2.741 -4.441 4.371
H 1.677 -4.959 3.073
H 3.612 -2.606 2.963
H 3.813 -4.139 2.134
H 2.935 -2.407 0.596
H 1.777 -3.713 0.791
H 0.990 2.568 -1.824
H 0.608 2.416 -0.119
H -0.918 3.986 1.000
H -2.109 4.778 -2.392
H -0.787 4.074 -3.311
H -3.003 2.541 -1.874
H -2.854 2.742 -3.618
H -2.038 0.531 -2.928
H 0.120 2.228 -3.903
H -0.083 0.633 -4.155

**CN(c1ccccc1)[C@H]1CC[C@@H]2CCC[C@H]3OCCC[C@H]3[C@H]2C1, C21H31NO**

Frequencies (harmonic, cm-1): 14, 33, 42, 74, 98, 110, 138, 145, 182, 205, 212, 224, 251, 283, 298, 314, 318, 332, 335, 346, 397, 410, 416, 421, 437, 446, 487, 498, 519, 526, 551, 566, 605, 625, 642, 687, 706, 767, 771, 792, 796, 826, 833, 850, 861, 874, 890, 892, 897, 930, 949, 962, 971, 976, 984, 992, 1006, 1010, 1020, 1038, 1053, 1055, 1066, 1073, 1074, 1100, 1109, 1115, 1126, 1130, 1136, 1143, 1151, 1167, 1174, 1182, 1194, 1206, 1210, 1224, 1235, 1246, 1258, 1266, 1271, 1291, 1300, 1313, 1316, 1321, 1335, 1340, 1343, 1344, 1355, 1360, 1367, 1374, 1375, 1381, 1383, 1386, 1390, 1398, 1404, 1412, 1419, 1429, 1432, 1462, 1484, 1486, 1488, 1491, 1492, 1498, 1498, 1500, 1507, 1511, 1518, 1529, 1539, 1624, 1651, 2979, 2979, 2995, 2998, 3002, 3008, 3021, 3024, 3025, 3026, 3032, 3034, 3035, 3039, 3061, 3065, 3069, 3072, 3073, 3074, 3084, 3087, 3088, 3093, 3102, 3137, 3178, 3184, 3199, 3208, 3220
Zero-point energy: 1285.9 kJ/mol
Entropy at 298.15 K (vibrations below 60 cm^-1 counted as 60): 599.6 J/(mol K)
Rotational constants (GHz): 0.578, 0.115, 0.112

54
CN(c1ccccc1)[C@H]1CC[C@@H]2CCC[C@H]3OCCC[C@H]3[C@H]2C1
C -1.201 -3.421 0.260
N -1.196 -2.339 1.223
C -1.350 -2.706 2.567
C -1.412 -4.047 2.968
C -1.618 -4.385 4.303
C -1.757 -3.406 5.274
C -1.704 -2.069 4.886
C -1.513 -1.722 3.558
C -0.260 -1.249 0.925
C 1.172 -1.723 0.697
C 2.089 -0.535 0.437
C 1.620 0.317 -0.746
C 2.654 1.420 -1.046
C 2.340 2.824 -0.530
C 1.394 3.599 -1.444
C -0.076 3.205 -1.355
O -0.858 4.000 -2.250
C -0.686 3.671 -3.620
C -1.002 2.213 -3.908
C -0.184 1.303 -2.996
C -0.420 1.726 -1.549
C 0.189 0.808 -0.479
C -0.733 -0.394 -0.243
H -2.121 -3.994 0.361
H -1.176 -3.004 -0.743
H -0.353 -4.109 0.365
H -1.296 -4.839 2.245
H -1.659 -5.430 4.578
H -1.912 -3.673 6.309
H -1.832 -1.286 5.620
H -1.525 -0.677 3.284
H -0.246 -0.603 1.802
H 1.512 -2.297 1.561
H 1.203 -2.389 -0.170
H 2.140 0.097 1.331
H 3.104 -0.888 0.244
H 1.575 -0.347 -1.618
H 2.813 1.495 -2.124
H 3.611 1.097 -0.629
H 1.950 2.788 0.491
H 3.277 3.380 -0.473
H 1.439 4.665 -1.212
H 1.756 3.490 -2.468
H -0.434 3.494 -0.364
H 0.335 3.900 -3.946
H -1.361 4.332 -4.160
H -0.801 2.003 -4.960
H -2.066 2.038 -3.732
H -0.471 0.260 -3.141
H 0.876 1.381 -3.252
H -1.505 1.691 -1.395
H 0.206 1.377 0.460
H -1.748 -0.048 -0.035
H -0.778 -0.993 -1.158